Computed enthalpies of homolysis (gas phase, 298.15 K, some bonds left out, ±2 kJ/mol):

**CC(=O)CC(O)C(=O)Cc1ccc(F)cc1**

bond: radicals formed; enthalpy of homolysis (kJ/mol)
C-C: [CH2]C(C)=O + O=C([CH]O)Cc1ccc(F)cc1; 283
C-C: CC(=O)CC(O)[C]=O + [CH2]c1ccc(F)cc1; 310
C-H: CC(=O)C[C](O)C(=O)Cc1ccc(F)cc1 + [H] (hydrogen atom); 333
C-C: CC(=O)C[CH]O + O=[C]Cc1ccc(F)cc1; 340
C-H: CC(=O)CC(O)C(=O)[CH]c1ccc(F)cc1 + [H] (hydrogen atom); 352
C-C: C[C]=O (acetyl radical) + [CH2]C(O)C(=O)Cc1ccc(F)cc1; 359
C-C: [CH3] (methyl radical) + O=[C]CC(O)C(=O)Cc1ccc(F)cc1; 364
C-O: CC(=O)C[CH]C(=O)Cc1ccc(F)cc1 + [OH] (hydroxyl radical); 378
C-H: CC(=O)[CH]C(O)C(=O)Cc1ccc(F)cc1 + [H] (hydrogen atom); 384
C-H: [CH2]C(=O)CC(O)C(=O)Cc1ccc(F)cc1 + [H] (hydrogen atom); 405
C-C: [CH2]C(=O)C(O)CC(C)=O + Fc1cc[c]cc1; 409
O-H: CC(=O)CC([O])C(=O)Cc1ccc(F)cc1 + [H] (hydrogen atom); 448
C-H: CC(=O)CC(O)C(=O)Cc1[c]cc(F)cc1 + [H] (hydrogen atom); 477
C-H: CC(=O)CC(O)C(=O)Cc1c[c]c(F)cc1 + [H] (hydrogen atom); 482
C-F: CC(=O)CC(O)C(=O)Cc1cc[c]cc1 + [F] (fluorine atom); 530

**COC(C)(CCl)OC**

C-O: [CH3] (methyl radical) + COC(C)([O])CCl; 355
C-Cl: [CH2]C(C)(OC)OC + [Cl] (chlorine atom); 357
C-O: C[O] (methoxy radical) + CO[C](C)CCl; 358
C-C: CO[C](C)OC + [CH2]Cl; 359
C-C: CO[C](CCl)OC + [CH3] (methyl radical); 360
C-H: [CH2]OC(C)(CCl)OC + [H] (hydrogen atom); 404
C-H: COC(C)([CH]Cl)OC + [H] (hydrogen atom); 411
C-H: [CH2]C(CCl)(OC)OC + [H] (hydrogen atom); 433

**C#CC=NC(C)=O**

C-C: C#CC=N[C]=O + [CH3] (methyl radical); 270
C-N: C#CC=[N] + C[C]=O (acetyl radical); 324
C-H: C#C[C]=NC(C)=O + [H] (hydrogen atom); 396
C-H: C#CC=NC([CH2])=O + [H] (hydrogen atom); 405
C-C: [C]#C + [CH]=NC(C)=O; 518
C-H: [C]#CC=NC(C)=O + [H] (hydrogen atom); 559

**CC(=O)NCCCNC(C)=O**

C-C: [CH2]NC(C)=O + [CH2]CNC(C)=O; 372
C-C: [CH3] (methyl radical) + CC(=O)NCCCN[C]=O; 375
C-H: [CH2]C(=O)NCCCNC(C)=O + [H] (hydrogen atom); 412
C-N: CC([NH])=O + [CH2]CCNC(C)=O; 421
C-N: C[C]=O (acetyl radical) + CC(=O)NCCC[NH]; 421
C-H: CC(=O)NC[CH]CNC(C)=O + [H] (hydrogen atom); 424
N-H: CC(=O)[N]CCCNC(C)=O + [H] (hydrogen atom); 453

**CC(C)c1c[nH]c(C(C)C)n1**

C-C: C[CH]c1nc(C(C)C)c[nH]1 + [CH3] (methyl radical); 318
C-C: [CH3] (methyl radical) + C[CH]c1c[nH]c(C(C)C)n1; 327
C-H: C[C](C)c1nc(C(C)C)c[nH]1 + [H] (hydrogen atom); 356
C-H: C[C](C)c1c[nH]c(C(C)C)n1 + [H] (hydrogen atom); 363
N-H: CC(C)C1=C[N]C(C(C)C)=N1 + [H] (hydrogen atom); 382
C-H: [CH2]C(C)c1c[nH]c(C(C)C)n1 + [H] (hydrogen atom); 429
C-H: [CH2]C(C)c1nc(C(C)C)c[nH]1 + [H] (hydrogen atom); 429
C-C: CC(C)c1c[nH][c]n1 + C[CH]C (isopropyl radical); 448
C-C: C[CH]C (isopropyl radical) + CC(C)c1n[c]c[nH]1; 449
C-H: CC(C)c1[c][nH]c(C(C)C)n1 + [H] (hydrogen atom); 502

**NCCC=Cc1cccc(S)c1**

C-C: [CH2]N + [CH2]C=Cc1cccc(S)c1; 267
S-H: NCCC=Cc1cccc([S])c1 + [H] (hydrogen atom); 336
C-H: NC[CH]C=Cc1cccc(S)c1 + [H] (hydrogen atom); 345
C-N: [NH2] (amino radical) + [CH2]CC=Cc1cccc(S)c1; 362
C-S: NCCC=Cc1c[c]ccc1 + [SH] (sulfanyl radical); 366
C-H: N[CH]CC=Cc1cccc(S)c1 + [H] (hydrogen atom); 383
N-H: [NH]CCC=Cc1cccc(S)c1 + [H] (hydrogen atom); 421
C-C: [CH2]CN + [CH]=Cc1cccc(S)c1; 426
C-H: NCCC=[C]c1cccc(S)c1 + [H] (hydrogen atom); 437
C-H: NCC[C]=Cc1cccc(S)c1 + [H] (hydrogen atom); 452
C-H: NCCC=Cc1[c]c(S)ccc1 + [H] (hydrogen atom); 469
C-H: NCCC=Cc1c[c]cc(S)c1 + [H] (hydrogen atom); 470
C-H: NCCC=Cc1[c]ccc(S)c1 + [H] (hydrogen atom); 471
C-H: NCCC=Cc1cc[c]c(S)c1 + [H] (hydrogen atom); 474
C-C: [CH]=CCCN + Sc1c[c]ccc1; 489

**Brc1cncc(Cc2ccccc2)c1**

C-Br: [Br] (bromine atom) + [c]1cncc(Cc2ccccc2)c1; 342
C-H: Brc1cncc([CH]c2ccccc2)c1 + [H] (hydrogen atom); 348
C-C: [CH2]c1cncc(Br)c1 + [c]1ccccc1 (phenyl radical); 381
C-C: Brc1c[c]cnc1 + [CH2]c1ccccc1 (benzyl radical); 383
C-H: Brc1cn[c]c(Cc2ccccc2)c1 + [H] (hydrogen atom); 451
C-H: Brc1[c]ncc(Cc2ccccc2)c1 + [H] (hydrogen atom); 455
C-H: Brc1cncc(Cc2[c]cccc2)c1 + [H] (hydrogen atom); 472
C-H: Brc1cncc(Cc2c[c]ccc2)c1 + [H] (hydrogen atom); 472
C-H: Brc1cncc(Cc2cc[c]cc2)c1 + [H] (hydrogen atom); 473
C-H: Brc1[c]c(Cc2ccccc2)cnc1 + [H] (hydrogen atom); 476